Vibrations, calculated (gas phase, harmonic)

C#C/C=C\[C@H](C=O)C(C)C, C9H12O

Vibrational wavenumbers, cm⁻¹: 40, 67, 74, 117, 164, 213, 236, 239, 259, 312, 333, 346, 430, 462, 590, 622, 634, 655, 718, 772, 802, 894, 931, 946, 975, 987, 1000, 1028, 1059, 1140, 1181, 1212, 1248, 1267, 1318, 1363, 1369, 1410, 1411, 1428, 1448, 1491, 1502, 1511, 1516, 1670, 1778, 2156, 2911, 3011, 3030, 3034, 3037, 3110, 3112, 3116, 3118, 3177, 3198, 3462
Zero-point energy: 482.3 kJ/mol
Entropy at 298.15 K (vibrations below 60 cm^-1 counted as 60): 440.6 J/(mol K)
Rotational constants (GHz): 1.669, 0.995, 0.756

C#C/C=C/[C@H](C=O)CN, C7H9NO

Vibrational wavenumbers, cm⁻¹: 54, 78, 106, 138, 151, 223, 266, 296, 326, 357, 415, 474, 569, 629, 659, 690, 838, 843, 878, 930, 983, 991, 1040, 1079, 1132, 1149, 1192, 1217, 1320, 1322, 1339, 1369, 1406, 1438, 1505, 1658, 1675, 1774, 2161, 2938, 3004, 3044, 3089, 3156, 3164, 3462, 3516, 3601
Zero-point energy: 380.7 kJ/mol
Entropy at 298.15 K (vibrations below 60 cm^-1 counted as 60): 414.9 J/(mol K)
Rotational constants (GHz): 3.750, 0.712, 0.634

C#C/C=C\[C@H](C=O)CN, C7H9NO

Vibrational wavenumbers, cm⁻¹: 38, 98, 108, 149, 191, 227, 277, 313, 324, 363, 490, 556, 623, 643, 660, 754, 771, 807, 873, 918, 949, 980, 997, 1055, 1112, 1141, 1196, 1226, 1272, 1333, 1355, 1404, 1421, 1432, 1506, 1654, 1658, 1770, 2154, 2950, 3013, 3022, 3086, 3180, 3201, 3461, 3517, 3603
Zero-point energy: 381.8 kJ/mol
Entropy at 298.15 K (vibrations below 60 cm^-1 counted as 60): 406.2 J/(mol K)
Rotational constants (GHz): 2.874, 0.983, 0.835

C#C/C=C\[C@H](C=O)N(C)C, C8H11NO

Vibrational wavenumbers, cm⁻¹: 43, 73, 89, 123, 156, 207, 250, 255, 267, 312, 336, 383, 419, 472, 583, 623, 628, 655, 709, 768, 817, 904, 948, 988, 1054, 1070, 1081, 1122, 1126, 1190, 1208, 1240, 1307, 1316, 1357, 1390, 1431, 1447, 1474, 1487, 1500, 1510, 1526, 1664, 1780, 2156, 2952, 2972, 2974, 3029, 3076, 3081, 3121, 3129, 3172, 3194, 3460
Zero-point energy: 452.2 kJ/mol
Entropy at 298.15 K (vibrations below 60 cm^-1 counted as 60): 435.7 J/(mol K)
Rotational constants (GHz): 1.672, 1.032, 0.776

C#C/C=C/[C@H](C=O)c1ccc([N+](=O)[O-])cc1, C12H9NO3

Vibrational wavenumbers, cm⁻¹: 25, 40, 54, 58, 76, 108, 116, 170, 174, 219, 271, 304, 324, 389, 417, 425, 472, 498, 528, 572, 628, 631, 656, 659, 708, 720, 771, 781, 847, 855, 868, 873, 937, 982, 986, 1000, 1015, 1032, 1037, 1090, 1122, 1134, 1200, 1209, 1259, 1300, 1316, 1332, 1340, 1352, 1387, 1416, 1449, 1535, 1589, 1650, 1656, 1683, 1781, 2163, 2938, 2995, 3168, 3186, 3188, 3189, 3236, 3236, 3463
Zero-point energy: 477.2 kJ/mol
Entropy at 298.15 K (vibrations below 60 cm^-1 counted as 60): 519.2 J/(mol K)
Rotational constants (GHz): 0.851, 0.271, 0.235

C#C/C=C\[C@H](C=O)c1ccc([N+](=O)[O-])cc1, C12H9NO3

Vibrational wavenumbers, cm⁻¹: 15, 28, 51, 57, 64, 113, 146, 157, 195, 253, 278, 308, 333, 359, 417, 420, 500, 528, 545, 615, 626, 644, 659, 673, 705, 727, 758, 774, 809, 852, 869, 872, 918, 955, 983, 986, 999, 1036, 1037, 1120, 1124, 1134, 1201, 1205, 1240, 1254, 1310, 1339, 1346, 1387, 1406, 1428, 1450, 1533, 1588, 1646, 1656, 1666, 1778, 2155, 2943, 3053, 3182, 3184, 3196, 3202, 3235, 3236, 3458
Zero-point energy: 478.0 kJ/mol
Entropy at 298.15 K (vibrations below 60 cm^-1 counted as 60): 515.5 J/(mol K)
Rotational constants (GHz): 0.903, 0.294, 0.241